## Reaction enthalpies from bond strengths (computed, isolated molecules, 298.15 K, bond dissociation enthalpies in kJ/mol, ±3 kJ/mol)

O=NCCOc1ccccc1 + ClCl -> ClCOc1ccccc1 + O=NCCl
Broken: C-C in O=NCCOc1ccccc1 241.2, Cl-Cl in ClCl 242.0
Formed: C-Cl in ClCOc1ccccc1 345.4, C-Cl in O=NCCl 212.0
ΔH = 483.2 - 557.4 = -74.2 kJ/mol

O=NCCc1ccc(C(F)(F)F)cc1 + OO -> Oc1ccc(C(F)(F)F)cc1 + O=NCCO
Broken: C-C in O=NCCc1ccc(C(F)(F)F)cc1 426.7, O-O in OO 209.5
Formed: C-O in Oc1ccc(C(F)(F)F)cc1 469.9, C-O in O=NCCO 391.2
ΔH = 636.2 - 861.1 = -224.9 kJ/mol

O=NCCc1ccc([N+](=O)[O-])cc1 + OO -> O + O=NC(O)Cc1ccc([N+](=O)[O-])cc1
Broken: H-C in O=NCCc1ccc([N+](=O)[O-])cc1 291.0, O-O in OO 209.5
Formed: H-O in O 496.4, C-O in O=NC(O)Cc1ccc([N+](=O)[O-])cc1 294.3
ΔH = 500.5 - 790.7 = -290.2 kJ/mol